Calculated isomers (gas phase, 298.15 K)

C15H20S3 (±0.3 kcal/mol)

isomer: ΔH relative to the lowest isomer listed (kcal/mol)
c1ccc(CS[C@@H]2CSC[C@@H]3CCSC[C@H]32)cc1: 0.0
c1ccc(CS[C@@H]2CSC[C@H]3CCSC[C@H]32)cc1: 2.7
c1ccc(CS[C@@H]2CSC[C@H]3CCSC[C@@H]32)cc1: 5.7
c1ccc(CS[C@@H]2CSC[C@@H]3CCSC[C@@H]32)cc1: 6.4

C12H11NO5 (±0.3 kcal/mol)

CC(=O)OCC(=O)/C=C/c1ccc([N+](=O)[O-])cc1: 0.0
CC(=O)OCC(=O)/C=C\c1ccc([N+](=O)[O-])cc1: 3.3

C9H9F2N3 (±0.6 kcal/mol)

Cc1cc(N)c2[nH]nc(C(F)F)c2c1: 0.0
CNC(F)(F)c1cccc2n[nH]cc12: 5.3
FC(F)[C@@H](c1ccc[nH]1)n1ccnc1: 9.9
C#CC(F)(F)c1cc(C(C)C)nnn1: 86.2

C14H22O3 (±0.7 kcal/mol)

O=C(O)[C@@H]1CCC[C@@H]2O[C@@H]3CCC[C@@H]3[C@H]2CC1: 0.0
CC(=O)Oc1oc(C(C)(C)C)cc1C(C)(C)C: 9.3
COc1ccc(C[C@@H](O)[C@H](O)C(C)(C)C)cc1: 18.9
COc1ccc(C(CC(C)C)(OC)OC)cc1: 35.8

C7H11NO2S (±0.2 kcal/mol)

C#C/C=C/N(C)CS(C)(=O)=O: 0.0
C#C/C=C\N(C)CS(C)(=O)=O: 0.5

C11H16BrN (±0.6 kcal/mol)

CC(C)[C@@H](Br)Cc1ccc(N)cc1: 0.0
CC(C)C[C@@H](Br)c1ccc(N)cc1: 0.6
Cc1ccc([C@@H](Br)CCCN)cc1: 6.9
NCCC[C@@H](Br)Cc1ccccc1: 8.1
CC(C)CC[C@@H](Br)c1ccncc1: 8.8
CN(C)[C@@H](Br)CCc1ccccc1: 11.8